Geometry (calculated, gas phase, Å, at the energy minimum)

**NC(=O)/C(O)=C\C(=O)COc1ccccc1, C11H11NO4**

Rotational constants (GHz): 0.905, 0.290, 0.268

27
NC(=O)/C(O)=C\C(=O)COc1ccccc1
N 3.4967 -1.4661 0.9663
C 3.1172 -1.9337 -0.2168
O 3.8752 -2.3675 -1.0811
C 1.6377 -1.9517 -0.5754
O 1.4870 -2.4685 -1.7888
C 0.5262 -1.5469 0.0906
C 0.3795 -0.9635 1.4086
O 1.2613 -0.7374 2.2341
C -1.0497 -0.6494 1.8430
O -1.9622 -0.4330 0.7942
C -1.8341 0.7366 0.0933
C -2.7606 0.9205 -0.9322
C -2.7163 2.0708 -1.7017
C -1.7507 3.0467 -1.4589
C -0.8322 2.8534 -0.4391
C -0.8624 1.6995 0.3449
H 2.7999 -1.1365 1.6350
H 4.4803 -1.4682 1.1689
H 2.4033 -2.6739 -2.0768
H -0.3988 -1.6793 -0.4537
H -1.0137 0.1917 2.5364
H -1.4199 -1.5223 2.3807
H -3.5018 0.1534 -1.1040
H -3.4381 2.2073 -2.4943
H -1.7171 3.9427 -2.0608
H -0.0758 3.5997 -0.2416
H -0.1309 1.5758 1.1292

**NC(=O)/C(O)=C/C(=O)C[SiH3], C5H9NO3Si**

Rotational constants (GHz): 2.301, 0.540, 0.470

19
NC(=O)/C(O)=C/C(=O)C[SiH3]
N 2.7310 -1.7866 -1.9951
C 1.5245 -1.1855 -1.9542
O 0.7067 -1.2101 -2.8527
C 1.2533 -0.4540 -0.6657
O 2.2282 -0.5170 0.2372
C 0.0902 0.2108 -0.4797
C -0.1469 0.9168 0.7676
O 0.6952 0.9101 1.6764
C -1.4505 1.6196 0.9502
Si -2.7688 0.4399 1.6099
H 3.3552 -1.7259 -1.2129
H 2.9851 -2.2980 -2.8190
H 1.8957 0.0061 1.0161
H -0.6372 0.2034 -1.2752
H -1.3222 2.4279 1.6688
H -1.8077 2.0225 0.0019
H -2.3401 -0.1013 2.9106
H -4.0314 1.1846 1.7650
H -2.9604 -0.6634 0.6508

**NC(=O)/C(O)=C\C(=O)C[SiH3], C5H9NO3Si**

Rotational constants (GHz): 2.271, 0.568, 0.491

19
NC(=O)/C(O)=C\C(=O)C[SiH3]
N 1.6727 0.1303 2.2685
C 0.6549 -0.6827 2.5193
O 0.3912 -1.1695 3.6168
C -0.2853 -1.0730 1.3883
O -1.2262 -1.8871 1.8603
C -0.3172 -0.7563 0.0707
C 0.5541 0.0985 -0.7330
O 1.5237 0.7315 -0.3210
C 0.1614 0.2154 -2.1762
Si -1.2103 1.4877 -2.4209
H 2.2757 0.3651 3.0365
H 1.8121 0.4947 1.3238
H -1.0068 -1.9753 2.8134
H -1.1345 -1.2166 -0.4694
H -0.1981 -0.7389 -2.5631
H 1.0303 0.5363 -2.7486
H -1.5402 1.5514 -3.8560
H -0.7522 2.8062 -1.9509
H -2.4056 1.0821 -1.6586

**NC(=O)/C(O)=C\C(=O)Cc1ccc([N+](=O)[O-])cc1, C11H10N2O5**

Rotational constants (GHz): 0.818, 0.174, 0.167

28
NC(=O)/C(O)=C\C(=O)Cc1ccc([N+](=O)[O-])cc1
N -3.4991 -1.3654 -1.7478
C -3.7204 -0.0668 -1.5847
O -4.5391 0.5968 -2.2158
C -2.9156 0.7048 -0.5481
O -3.2825 1.9811 -0.5681
C -1.9558 0.3292 0.3342
C -1.3588 -0.9708 0.6013
O -1.6058 -2.0256 0.0244
C -0.2916 -0.9644 1.6845
C 0.9936 -0.4153 1.1174
C 1.4767 0.8336 1.5036
C 2.6460 1.3449 0.9549
C 3.3196 0.5833 0.0153
N 4.5582 1.1128 -0.5691
O 5.1508 0.4077 -1.3721
O 4.9196 2.2257 -0.2167
C 2.8663 -0.6622 -0.3937
C 1.6960 -1.1547 0.1626
H -2.8015 -1.8413 -1.1752
H -4.0481 -1.8443 -2.4390
H -3.9787 2.0180 -1.2604
H -1.5763 1.1410 0.9415
H -0.1558 -1.9927 2.0127
H -0.6167 -0.3569 2.5281
H 0.9396 1.4116 2.2434
H 3.0359 2.3084 1.2419
H 3.4254 -1.2190 -1.1286
H 1.3180 -2.1198 -0.1465

**NC(=O)CC(=O)/C=C(\O)C(F)(F)F, C6H6F3NO3**

Rotational constants (GHz): 1.905, 0.333, 0.308

19
NC(=O)CC(=O)/C=C(\O)C(F)(F)F
N 0.2618 -3.2633 -0.3539
C -0.8084 -2.7169 0.2676
O -1.9199 -3.2034 0.2587
C -0.5218 -1.4473 1.0704
C 0.2630 -0.3931 0.3348
O 1.3624 -0.6689 -0.1673
C -0.2868 0.9442 0.2450
C 0.4225 1.9123 -0.3810
O 1.6019 1.7541 -0.9448
C -0.0758 3.3368 -0.5036
F -0.1761 3.6886 -1.7823
F 0.7682 4.1772 0.0899
F -1.2712 3.4827 0.0617
H 1.1041 -2.7240 -0.4577
H 0.0924 -4.0506 -0.9532
H 0.0725 -1.7372 1.9400
H -1.4774 -1.0655 1.4139
H -1.2466 1.1734 0.6738
H 1.8350 0.8009 -0.8120